Bond strengths, computed (isolated molecules, 298.15 K, some bonds left out, ±1.9 kJ/mol)

**CSCCCC(=O)OO**

bond	radicals formed	bond dissociation enthalpy (kJ/mol)
C-H	CSC[CH]CC(=O)OO + hydrogen atom ([H])	415
O-H	CSCCCC(=O)O[O] + hydrogen atom ([H])	406
C-H	[CH2]SCCCC(=O)OO + hydrogen atom ([H])	396
C-H	CSCC[CH]C(=O)OO + hydrogen atom ([H])	395
C-H	CS[CH]CCC(=O)OO + hydrogen atom ([H])	391
C-C	[CH2]CSC + [CH2]C(=O)OO	362
C-O	CSCCC[C]=O + [O]O	349
C-C	[CH2]SC + [CH2]CC(=O)OO	349
C-S	C[S] + [CH2]CCC(=O)OO	311
C-S	methyl radical ([CH3]) + O=C(CCC[S])OO	310
O-O	CSCCCC([O])=O + hydroxyl radical ([OH])	195

**CSCCCC(C)C**

bond	radicals formed	bond dissociation enthalpy (kJ/mol)
C-H	[CH2]C(C)CCCSC + hydrogen atom ([H])	426
C-H	CSCC[CH]C(C)C + hydrogen atom ([H])	414
C-H	CSC[CH]CC(C)C + hydrogen atom ([H])	407
C-H	CSCCC[C](C)C + hydrogen atom ([H])	405
C-H	[CH2]SCCCC(C)C + hydrogen atom ([H])	390
C-H	CS[CH]CCC(C)C + hydrogen atom ([H])	387
C-C	C[CH]CCCSC + methyl radical ([CH3])	368
C-C	[CH2]CSC + [CH2]C(C)C	367
C-C	[CH2]CCSC + isopropyl radical (C[CH]C)	365
C-C	[CH2]SC + [CH2]CC(C)C	340
C-S	methyl radical ([CH3]) + CC(C)CCC[S]	306
C-S	C[S] + [CH2]CCC(C)C	304

**CSCCCC1CC1**

bond	radicals formed	bond dissociation enthalpy (kJ/mol)
C-H	CSCCCC1[CH]C1 + hydrogen atom ([H])	454
C-H	CSCCC[C]1CC1 + hydrogen atom ([H])	443
C-C	[CH2]CCSC + [CH]1CC1	412
C-H	CSC[CH]CC1CC1 + hydrogen atom ([H])	408
C-H	CSCC[CH]C1CC1 + hydrogen atom ([H])	406
C-H	[CH2]SCCCC1CC1 + hydrogen atom ([H])	391
C-H	CS[CH]CCC1CC1 + hydrogen atom ([H])	388
C-C	[CH2]CSC + [CH2]C1CC1	358
C-C	[CH2]SC + [CH2]CC1CC1	342
C-S	methyl radical ([CH3]) + [S]CCCC1CC1	305
C-S	C[S] + [CH2]CCC1CC1	305

**CSCCCC1CCC1**

bond	radicals formed	bond dissociation enthalpy (kJ/mol)
C-H	CSCCCC1[CH]CC1 + hydrogen atom ([H])	421
C-H	CSCCCC1C[CH]C1 + hydrogen atom ([H])	418
C-H	CSCC[CH]C1CCC1 + hydrogen atom ([H])	412
C-H	CSCCC[C]1CCC1 + hydrogen atom ([H])	412
C-H	CSC[CH]CC1CCC1 + hydrogen atom ([H])	408
C-H	[CH2]SCCCC1CCC1 + hydrogen atom ([H])	391
C-H	CS[CH]CCC1CCC1 + hydrogen atom ([H])	388
C-C	[CH2]CCSC + [CH]1CCC1	377
C-C	[CH2]CSC + [CH2]C1CCC1	366
C-C	[CH2]SC + [CH2]CC1CCC1	341
C-S	methyl radical ([CH3]) + [S]CCCC1CCC1	306
C-S	C[S] + [CH2]CCC1CCC1	305

**CSCCCC=O**

bond	radicals formed	bond dissociation enthalpy (kJ/mol)
C-H	CSC[CH]CC=O + hydrogen atom ([H])	409
C-H	[CH2]SCCCC=O + hydrogen atom ([H])	390
C-H	CS[CH]CCC=O + hydrogen atom ([H])	389
C-H	CSCC[CH]C=O + hydrogen atom ([H])	382
C-H	CSCCC[C]=O + hydrogen atom ([H])	375
C-C	[CH2]CCSC + formyl radical ([CH]=O)	353
C-C	[CH2]CSC + [CH2]C=O	345
C-C	[CH2]SC + [CH2]CC=O	343
C-S	C[S] + [CH2]CCC=O	307
C-S	methyl radical ([CH3]) + O=CCCC[S]	306

**CSCCCC=[N+]=[N-]**

bond	radicals formed	bond dissociation enthalpy (kJ/mol)
C-H	CSC[CH]CC=[N+]=[N-] + hydrogen atom ([H])	409
C-H	CSCCC[C]=[N+]=[N-] + hydrogen atom ([H])	400
C-H	[CH2]SCCCC=[N+]=[N-] + hydrogen atom ([H])	391
C-H	CS[CH]CCC=[N+]=[N-] + hydrogen atom ([H])	385
C-C	[CH2]CCSC + [CH]=[N+]=[N-]	362
C-C	[CH2]SC + [CH2]CC=[N+]=[N-]	345
C-H	CSCC[CH]C=[N+]=[N-] + hydrogen atom ([H])	310
C-S	methyl radical ([CH3]) + [N-]=[N+]=CCCC[S]	307
C-S	C[S] + [CH2]CCC=[N+]=[N-]	306
C-C	[CH2]CSC + [CH2]C=[N+]=[N-]	296

**CSCCCCC(=O)O**

bond	radicals formed	bond dissociation enthalpy (kJ/mol)
O-H	CSCCCCC([O])=O + hydrogen atom ([H])	457
C-O	CSCCCC[C]=O + hydroxyl radical ([OH])	457
C-H	CSCC[CH]CC(=O)O + hydrogen atom ([H])	416
C-H	CSC[CH]CCC(=O)O + hydrogen atom ([H])	406
C-H	CSCCC[CH]C(=O)O + hydrogen atom ([H])	393
C-C	[CH2]CCCSC + O=[C]O	391
C-H	[CH2]SCCCCC(=O)O + hydrogen atom ([H])	389
C-H	CS[CH]CCCC(=O)O + hydrogen atom ([H])	387
C-C	[CH2]CSC + [CH2]CC(=O)O	370
C-C	[CH2]CCSC + [CH2]C(=O)O	361
C-C	[CH2]SC + [CH2]CCC(=O)O	342
C-S	methyl radical ([CH3]) + O=C(O)CCCC[S]	306
C-S	C[S] + [CH2]CCCC(=O)O	305

**CSCCCCCO**

bond	radicals formed	bond dissociation enthalpy (kJ/mol)
O-H	CSCCCCC[O] + hydrogen atom ([H])	437
C-H	CSCCC[CH]CO + hydrogen atom ([H])	415
C-H	CSC[CH]CCCO + hydrogen atom ([H])	410
C-H	CSCC[CH]CCO + hydrogen atom ([H])	404
C-H	CSCCCC[CH]O + hydrogen atom ([H])	397
C-O	[CH2]CCCCSC + hydroxyl radical ([OH])	394
C-H	[CH2]SCCCCCO + hydrogen atom ([H])	390
C-H	CS[CH]CCCCO + hydrogen atom ([H])	388
C-C	[CH2]CCSC + [CH2]CO	373
C-C	[CH2]CSC + [CH2]CCO	368
C-C	[CH2]CCCSC + [CH2]O	361
C-C	[CH2]SC + [CH2]CCCO	341
C-S	methyl radical ([CH3]) + OCCCCC[S]	305
C-S	C[S] + [CH2]CCCCO	304